Vibrations, calculated (gas phase, harmonic)

**CC(=O)CCCCc1ccc(N)cc1, C12H17NO**

Vibrational wavenumbers, cm⁻¹: 17, 37, 48, 63, 88, 145, 158, 195, 238, 267, 287, 314, 342, 401, 409, 417, 448, 486, 522, 549, 590, 643, 653, 725, 729, 758, 793, 831, 835, 842, 858, 885, 948, 957, 971, 995, 1011, 1034, 1057, 1072, 1100, 1105, 1143, 1170, 1185, 1198, 1234, 1256, 1268, 1303, 1310, 1336, 1349, 1356, 1364, 1374, 1397, 1412, 1470, 1472, 1473, 1487, 1492, 1496, 1510, 1559, 1632, 1658, 1675, 1768, 3022, 3032, 3032, 3036, 3042, 3062, 3078, 3085, 3106, 3107, 3160, 3160, 3164, 3178, 3181, 3564, 3665
Zero-point energy: 168.5 kcal/mol
Entropy at 298.15 K (vibrations below 60 cm^-1 counted as 60): 502.9 J/(mol K)
Rotational constants (GHz): 1.100, 0.378, 0.328

**CC(=O)CCCc1ccc(C)cc1, C12H16O**

Vibrational wavenumbers, cm⁻¹: 18, 31, 46, 49, 79, 121, 140, 176, 254, 296, 315, 376, 387, 415, 425, 469, 471, 548, 610, 651, 712, 723, 765, 798, 822, 838, 856, 896, 937, 964, 968, 985, 1002, 1027, 1040, 1061, 1065, 1104, 1129, 1172, 1201, 1206, 1214, 1233, 1246, 1299, 1323, 1343, 1366, 1383, 1390, 1413, 1417, 1444, 1456, 1474, 1482, 1486, 1497, 1501, 1505, 1555, 1622, 1665, 1772, 3026, 3038, 3041, 3043, 3051, 3069, 3095, 3104, 3112, 3112, 3126, 3159, 3161, 3162, 3176, 3179
Zero-point energy: 157.1 kcal/mol
Entropy at 298.15 K (vibrations below 60 cm^-1 counted as 60): 490.7 J/(mol K)
Rotational constants (GHz): 1.435, 0.455, 0.392

**CC(=O)NCCCC(F)(F)F, C6H10F3NO**

Vibrational wavenumbers, cm⁻¹: 31, 41, 50, 66, 105, 148, 151, 233, 318, 365, 387, 410, 422, 498, 544, 558, 612, 639, 670, 785, 824, 867, 945, 954, 1013, 1057, 1061, 1104, 1132, 1173, 1193, 1260, 1282, 1290, 1308, 1350, 1380, 1405, 1416, 1439, 1473, 1479, 1484, 1496, 1502, 1559, 1748, 3048, 3057, 3066, 3084, 3095, 3124, 3137, 3139, 3156, 3662
Zero-point energy: 104.1 kcal/mol
Entropy at 298.15 K (vibrations below 60 cm^-1 counted as 60): 460.7 J/(mol K)
Rotational constants (GHz): 1.987, 0.503, 0.468

**CC(=O)NCCCC(N)=O, C6H12N2O2**

Vibrational wavenumbers, cm⁻¹: 47, 65, 68, 107, 136, 150, 207, 277, 352, 403, 433, 471, 490, 510, 556, 614, 643, 672, 764, 795, 844, 874, 934, 980, 1018, 1062, 1074, 1105, 1121, 1146, 1200, 1241, 1300, 1321, 1335, 1388, 1404, 1412, 1420, 1479, 1488, 1492, 1494, 1497, 1575, 1653, 1728, 1756, 3040, 3059, 3064, 3068, 3092, 3125, 3126, 3141, 3154, 3507, 3654, 3688
Zero-point energy: 118.4 kcal/mol
Entropy at 298.15 K (vibrations below 60 cm^-1 counted as 60): 437.6 J/(mol K)
Rotational constants (GHz): 2.435, 0.786, 0.664

**CC(=O)NCCCC1CC1, C8H15NO**

Vibrational wavenumbers, cm⁻¹: 39, 41, 59, 74, 96, 149, 206, 264, 327, 366, 398, 437, 458, 530, 614, 634, 749, 780, 834, 845, 857, 890, 928, 960, 993, 1023, 1044, 1047, 1059, 1072, 1121, 1125, 1156, 1169, 1208, 1228, 1237, 1265, 1290, 1326, 1356, 1394, 1400, 1409, 1436, 1473, 1478, 1482, 1490, 1494, 1497, 1520, 1565, 1745, 3018, 3026, 3056, 3056, 3061, 3073, 3130, 3135, 3135, 3143, 3155, 3179, 3222, 3237, 3654
Zero-point energy: 140.0 kcal/mol
Entropy at 298.15 K (vibrations below 60 cm^-1 counted as 60): 447.8 J/(mol K)
Rotational constants (GHz): 2.271, 0.730, 0.630

**CC(=O)NCCCCCO, C7H15NO2**

Vibrational wavenumbers, cm⁻¹: 34, 60, 76, 100, 142, 149, 202, 251, 266, 320, 405, 417, 462, 489, 512, 607, 618, 640, 780, 792, 853, 876, 908, 972, 1007, 1028, 1061, 1075, 1088, 1128, 1132, 1141, 1202, 1218, 1260, 1300, 1311, 1332, 1370, 1398, 1399, 1403, 1412, 1416, 1443, 1478, 1479, 1489, 1496, 1497, 1503, 1521, 1574, 1730, 2996, 3016, 3022, 3040, 3058, 3059, 3066, 3073, 3081, 3082, 3140, 3142, 3150, 3654, 3693
Zero-point energy: 140.2 kcal/mol
Entropy at 298.15 K (vibrations below 60 cm^-1 counted as 60): 446.0 J/(mol K)
Rotational constants (GHz): 1.848, 0.869, 0.689